Calculated bond dissociation enthalpies of COC(=O)C=C[SiH3] (isolated molecules, 298.15 K, from a machine-learned potential, ±1.8 kJ/mol)

| bond | radicals formed | bond dissociation enthalpy (kJ/mol) |
| --- | --- | --- |
| C-O | [CH3] + [O]C(=O)C=C[SiH3] | 372 |
| Si-H | COC(=O)C=C[SiH2] + [H] | 375 |
| C-Si | [CH]=CC(=O)OC + [SiH3] | 413 |
| C-H | [CH2]OC(=O)C=C[SiH3] + [H] | 416 |
| C-O | C[O] + O=[C]C=C[SiH3] | 423 |
| C-C | CO[C]=O + [CH]=C[SiH3] | 431 |
| C-H | COC(=O)C=[C][SiH3] + [H] | 439 |
| C-H | COC(=O)[C]=C[SiH3] + [H] | 459 |